Heats of reaction, calculated (gas phase, 298.15 K, machine-learned potential, ±0.7 kcal/mol):

| reaction | type | heat of reaction (kcal/mol) | ΔG (kcal/mol) | log10 K |
| --- | --- | --- | --- | --- |
| CCNC(=O)NCS + ClCl ⇌ CCNC(=O)NC(S)Cl + Cl | chlorination of a saturated carbon | -26.7 | -26.1 | 19.1 |
| CCNC(=O)NCS + O ⇌ CCNC(=O)O + NCS | hydrolysis of the C(=O)-N bond | 3.4 | 1.5 | -1.1 |
| CCNC(=O)NCS + ClCl ⇌ O=C(NCS)NCCCl + Cl | chlorination of a saturated carbon | -27.3 | -26.9 | 19.7 |
| CCNC(=O)NCS + O ⇌ CCN + O=C(O)NCS | hydrolysis of the C(=O)-N bond | 4.9 | 3.6 | -2.6 |
| CC(=O)NCOc1cccc(C(N)=O)c1 + O[N+](=O)[O-] ⇌ CC(=O)NCOc1cc(C(N)=O)ccc1[N+](=O)[O-] + O | nitration of the aromatic ring with nitric acid | -25.9 | -24.5 | 17.9 |
| CC(=O)NCOc1cccc(C(N)=O)c1 + ClCl ⇌ NC(=O)c1cccc(OCNC(=O)CCl)c1 + Cl | chlorination of a saturated carbon | -23.3 | -22.5 | 16.5 |
| CC(=O)NCOc1cccc(C(N)=O)c1 + C ⇌ CC + NC(=O)c1cccc(OCNC=O)c1 | exchange of groups with methane | 9.7 | 9.1 | -6.6 |
| CC(=O)NCOc1cccc(C(N)=O)c1 + ClCl ⇌ CC(=O)NCOc1ccc(Cl)c(C(N)=O)c1 + Cl | chlorination of the aromatic ring | -23.7 | -23.6 | 17.3 |
| CC(=O)NC1(SCc2ncns2)CCO1 + ClCl ⇌ CC(=O)NC1(SCc2ncns2)CC(Cl)O1 + Cl | chlorination of a saturated carbon | -30.8 | -29.9 | 21.9 |
| CC(=O)NC1(SCc2ncns2)CCO1 + O ⇌ CC(=O)O + NC1(SCc2ncns2)CCO1 | hydrolysis of the C(=O)-N bond | 2.9 | 1.4 | -1.0 |
| CC(=O)NC1(SCc2ncns2)CCO1 + ClCl ⇌ CC(=O)NC1(SCc2ncns2)OCC1Cl + Cl | chlorination of a saturated carbon | -24.8 | -23.9 | 17.5 |
| CC(=O)NC1(SCc2ncns2)CCO1 + C ⇌ CC + O=CNC1(SCc2ncns2)CCO1 | exchange of groups with methane | 9.3 | 9.1 | -6.7 |
| O=C(O)CCC(O)CF ⇌ CCC(O)CF + O=C=O | loss of carbon dioxide | -5.8 | -16.5 | 12.1 |
| O=C(O)CCC(O)CF + ClCl ⇌ O=C(O)CCC(O)(Cl)CF + Cl | chlorination of a saturated carbon | -34.5 | -32.8 | 24.0 |
| O=C(O)CCC(O)CF ⇌ O=C(O)CC=CCF + O | loss of water | 13.7 | 1.8 | -1.3 |
| O=C(O)CCC(O)CF + C ⇌ CCCC(O)CF + O=CO | exchange of groups with methane | 10.7 | 8.5 | -6.2 |